## Proton affinities of CS(=O)(=O)c1cccc(Cc2ccccc2)c1, calculated (isolated molecules, 298.15 K, ±0.6 kcal/mol)

ion formed	atom	proton affinity (kcal/mol)
CS(=O)(=[OH+])c1cccc(Cc2ccccc2)c1	O	201.8